Distorted molecules, computed positions (Å) and forces (eV/Å, ±0.009). Atoms in the order of the SMILES, hydrogens last

## NC(=O)[C@H]1O[C@@H]1c1ccncc1

Energy above the relaxed shape: 4.082 eV

atom	x (Å)	y (Å)	z (Å)	Fx (eV/Å)	Fy (eV/Å)	Fz (eV/Å)
N1	0.227	0.944	3.531	-3.351	1.122	3.996
C2	1.044	0.682	2.572	8.564	5.779	0.282
O3	2.260	1.306	2.579	-4.996	-3.187	-0.287
C4	0.655	-0.037	1.399	4.608	-3.788	0.931
O5	-0.530	-0.703	1.577	-1.857	0.474	-1.290
C6	-0.370	0.439	0.554	0.705	-4.347	-1.650
C7	-0.312	-0.091	-0.857	-0.660	-2.895	2.525
C8	-0.371	0.779	-1.850	-1.510	4.135	2.483
C9	-0.469	0.267	-3.108	-0.686	5.348	-3.854
N10	-0.398	-0.883	-3.591	0.222	-5.177	3.141
C11	-0.323	-1.822	-2.455	0.661	-3.642	-5.876
C12	-0.304	-1.603	-1.168	0.138	7.905	-0.702
H13	0.395	1.626	4.382	0.118	-2.105	-2.913
H14	-0.708	0.518	3.480	0.776	0.279	0.151
H15	1.600	-0.776	1.099	-2.471	2.275	0.050
H16	-0.874	1.275	0.838	-1.409	2.253	0.350
H17	-0.663	1.974	-1.508	1.218	-3.498	-1.620
H18	-0.672	1.018	-3.889	0.254	0.002	0.221
H19	-0.223	-2.926	-2.846	-0.402	2.224	0.837
H20	-0.293	-2.240	-0.421	0.078	-3.159	3.227

## O=C(O)CC(=O)Cc1ccc(Cl)cc1

Energy above the relaxed shape: 0.453 eV

atom	x (Å)	y (Å)	z (Å)	Fx (eV/Å)	Fy (eV/Å)	Fz (eV/Å)
O1	-1.789	2.306	0.037	0.293	-0.921	-2.017
C2	-1.649	1.767	-1.075	-0.081	1.673	3.660
O3	-2.661	1.534	-1.862	-1.949	0.066	-0.607
C4	-0.377	1.300	-1.630	0.794	0.901	-1.409
C5	0.884	1.749	-0.918	1.157	0.700	-0.295
O6	1.718	2.440	-1.498	-1.133	-0.866	0.514
C7	1.103	1.326	0.521	-1.503	-0.785	0.092
C8	0.768	-0.149	0.771	2.100	0.130	-1.583
C9	-0.416	-0.550	1.317	-1.634	1.744	1.029
C10	-0.754	-1.852	1.469	2.134	-3.352	-0.546
C11	0.204	-2.862	1.044	-2.010	1.963	0.661
Cl12	-0.160	-4.525	1.211	-0.122	-0.278	0.104
C13	1.379	-2.470	0.460	0.345	-1.070	-0.413
C14	1.674	-1.143	0.293	-0.218	1.878	0.381
H15	-3.476	1.877	-1.418	0.944	-0.366	-0.385
H16	-0.319	1.626	-2.683	0.064	0.046	0.444
H17	-0.454	0.246	-1.698	0.149	-1.280	0.186
H18	2.104	1.537	0.799	0.903	0.296	0.141
H19	0.413	1.945	1.109	0.183	-0.080	-0.013
H20	-1.128	0.209	1.693	0.524	-0.397	-0.364
H21	-1.614	-2.222	1.964	-0.871	0.097	0.270
H22	2.013	-3.261	0.095	0.358	0.097	-0.036
H23	2.615	-0.828	-0.174	-0.429	-0.192	0.184

## NC(=O)/C=C\C=C/[N+](=O)[O-]

Energy above the relaxed shape: 1.990 eV

atom	x (Å)	y (Å)	z (Å)	Fx (eV/Å)	Fy (eV/Å)	Fz (eV/Å)
N1	2.849	1.667	0.862	2.307	4.903	-0.248
C2	1.865	0.935	0.629	1.202	-13.736	3.490
O3	2.103	-0.452	1.031	-1.225	5.857	-1.795
C4	0.643	1.210	0.087	-2.130	2.803	-1.416
C5	-0.439	0.479	-0.242	0.066	-0.506	0.121
C6	-0.544	-0.956	-0.043	0.012	-0.017	-0.016
C7	-1.565	-1.770	-0.341	-0.047	0.077	-0.029
N8	-2.828	-1.380	-0.944	-0.028	-0.033	0.006
O9	-3.662	-2.273	-1.035	0.004	0.009	-0.009
O10	-3.001	-0.228	-1.320	0.007	0.023	-0.002
H11	2.718	2.606	0.541	0.666	0.666	0.153
H12	3.740	1.392	1.231	-0.321	-0.531	0.015
H13	0.603	2.274	-0.109	-0.706	0.331	-0.348
H14	-1.280	0.986	-0.683	0.040	0.059	0.019
H15	0.312	-1.434	0.412	0.153	0.107	0.052
H16	-1.553	-2.827	-0.141	0.001	-0.014	0.007